# Computed geometry (isolated molecules, Å, at the energy minimum)

19
C9H8ClN
Cl 4.3204 -2.3657 0.2440
N 2.6246 -2.7079 0.4075
H 0.3169 -0.3095 1.6481
C -2.3786 1.2873 -0.6082
C 1.8451 -1.7657 0.0138
H 0.7980 -2.0191 0.1511
H 1.6114 1.3562 -1.3735
H -0.7954 1.5995 -2.0197
H -2.0133 -0.1713 2.4264
H 3.1646 -0.3951 -1.0176
C -1.7541 0.2001 1.4453
C 2.1675 -0.4976 -0.6149
H -3.7477 0.8516 0.9885
C -1.0661 1.2019 -1.0504
C -0.4410 0.1070 0.9994
C -0.0839 0.5890 -0.2642
H -3.1279 1.7510 -1.2338
C -2.7274 0.7808 0.6402
C 1.2869 0.5074 -0.7820
SMILES: Cl/N=C\C=C/c1ccccc1

19
C9H8ClN
C 0.4339 0.2669 -0.0373
H -0.1587 -1.7113 -0.6577
H -0.8742 1.6661 0.9626
C 2.9177 -0.3866 -1.1542
C 2.7245 0.8593 -0.5708
H 3.8737 -0.6405 -1.5891
N -4.3079 -0.0757 1.4307
C -3.1481 0.4484 1.2540
H -3.0946 1.4640 1.6397
Cl -4.4666 -1.6997 0.8359
C 1.8722 -1.3078 -1.1792
H -1.9959 -1.1005 0.2593
H 3.5297 1.5795 -0.5479
C -0.8417 0.6600 0.5555
C 0.6424 -0.9863 -0.6271
H 1.3395 2.1523 0.4357
C 1.4911 1.1811 -0.0176
C -1.9552 -0.0912 0.6402
H 2.0182 -2.2778 -1.6327
SMILES: Cl/N=C\C=C\c1ccccc1

18
C8H7ClN2
C 1.1813 -1.0759 1.8800
C -0.8552 1.0464 -0.4818
H -1.7611 -1.9580 2.9101
N 1.4805 0.4972 -3.2714
H -1.7094 1.6681 -0.2409
H -2.4678 -0.3596 1.1591
C -1.4168 -0.5434 1.3339
H 1.6895 0.3383 0.3504
C -1.0200 -1.4391 2.3165
C -0.4462 0.1019 0.5662
C -0.2953 1.2004 -1.6953
H -0.6786 1.9631 -2.3569
H 2.2113 -1.2941 2.1300
N 0.2564 -1.7155 2.5985
C 0.7582 0.3485 -2.2200
C 0.8885 -0.1693 0.8683
H 0.9736 -0.5826 -1.7047
Cl 1.2111 1.9737 -4.1421
SMILES: Cl/N=C\C=C/c1ccncc1

29
C15H11Cl2N
H -2.6767 0.5405 -1.0416
H 1.3615 1.1113 0.3283
C -1.3675 -1.8487 -3.0531
H 3.1265 2.6258 1.1291
H -1.1359 -2.9042 -3.0457
C -1.1348 -1.0862 -4.1889
C 3.0430 1.8960 3.1426
H -0.4150 -1.3804 2.6092
C -0.0134 -0.7438 1.8262
C 1.4540 0.1642 3.5806
C 2.4509 1.0163 4.0365
H -2.2826 1.9045 -3.0787
C -1.4635 0.2636 -4.1845
C 2.6525 1.9321 1.8073
Cl -1.1859 1.2152 -5.6049
H -1.8502 -2.4857 1.1601
C -1.8995 -1.2630 -1.9044
C 1.6578 1.0752 1.3671
C -2.2346 0.0917 -1.9206
N -2.1697 -2.0758 -0.7856
H 2.7664 1.0021 5.0687
C 1.0404 0.1761 2.2457
H -0.7114 -1.5337 -5.0757
C -0.5245 -0.8722 0.5891
C -2.0202 0.8570 -3.0605
H -0.1690 -0.2697 -0.2354
Cl 4.2822 2.9664 3.6942
H 0.9866 -0.5233 4.2731
C -1.5675 -1.8514 0.3219
SMILES: Clc1ccc(/C=C/C=N\c2ccc(Cl)cc2)cc1

22
C8H10F3N
C 0.3428 0.7044 0.0536
H -2.0069 0.0415 0.1336
F 3.8798 3.4817 1.1494
F 4.3833 1.8205 -0.1278
C 3.5298 2.8326 0.0302
H 1.3904 3.1901 0.2032
H -2.1865 -1.6353 1.9748
C -2.7725 -2.4826 -0.0585
C -1.9188 -1.7505 -1.1171
C 2.1087 2.3893 0.0889
H -2.8814 -3.5591 -0.1527
C -1.3786 -0.8496 0.0131
H -0.4062 1.4956 0.1734
H -2.4179 -1.2661 -1.9529
H 2.4733 0.3225 -0.1136
N 0.0226 -0.5246 -0.0406
C -1.7936 -1.9506 1.0111
H -0.9603 -2.6356 1.1593
H -3.7582 -2.0318 0.0419
F 3.7246 3.6846 -0.9859
C 1.7416 1.1099 0.0021
H -1.1160 -2.3868 -1.4855
SMILES: FC(F)(F)/C=C/C=N/C1CCC1

22
C8H10F3N
H 0.5723 -1.9514 1.1945
C 1.8899 1.0442 -1.9657
C 0.2418 -1.1497 0.5424
H 2.0428 3.2680 -1.5666
H -1.5129 0.0189 -0.0470
N 1.1358 -0.6034 -0.1894
H 2.8489 0.9004 -1.4712
H 1.2839 1.9694 0.4276
C -1.1793 -0.7865 0.5920
C 0.6374 1.8959 -0.4460
C -2.0925 -1.3686 1.3775
C 0.7712 0.4853 -1.0700
H -0.3597 2.2493 -0.1893
C -1.7984 -2.4891 2.3295
F -2.9156 -2.8714 2.9550
F -0.9151 -2.1388 3.2733
H -3.1235 -1.0484 1.3685
H 1.9492 0.6879 -2.9912
H -0.1098 0.2442 -1.6710
F -1.2997 -3.5683 1.7130
C 1.3299 2.4601 -1.7050
H 0.6034 2.7519 -2.4612
SMILES: FC(F)(F)/C=C\C=N/C1CCC1